Reaction enthalpies from bond strengths (computed, gas phase, 298.15 K, bond dissociation enthalpies in kJ/mol, machine-learned potential, ±3 kJ/mol)

C=Cc1cc2ccc(C#N)cc2o1 + hydrogen, [H][H] → ethylene, C=C + N#Cc1ccc2ccoc2c1
Broken: C-C in C=Cc1cc2ccc(C#N)cc2o1 532, H-H in hydrogen, [H][H] 435
Formed: C-H in ethylene, C=C 462, C-H in N#Cc1ccc2ccoc2c1 502
ΔH = 967 - 964 = 3 kJ/mol

C=Cc1cc2ccc(C(=O)OC)cc2o1 + hydrogen bromide, Br → C=Cc1cc2ccc(Br)cc2o1 + methyl formate, COC=O
Broken: C-C in C=Cc1cc2ccc(C(=O)OC)cc2o1 454, Br-H in hydrogen bromide, Br 365
Formed: C-Br in C=Cc1cc2ccc(Br)cc2o1 343, C-H in methyl formate, COC=O 416
ΔH = 819 - 759 = 60 kJ/mol

C=Cc1cc2ccc(CN)cc2o1 + hydrogen fluoride, F → NCF + C=Cc1cc2ccccc2o1
Broken: C-C in C=Cc1cc2ccc(CN)cc2o1 400, F-H in hydrogen fluoride, F 570
Formed: C-F in NCF 475, C-H in C=Cc1cc2ccccc2o1 473
ΔH = 970 - 948 = 22 kJ/mol

C=Cc1cc2ccc(NC(C)=O)cc2o1 + hydrogen fluoride, F → C=Cc1cc2ccc(F)cc2o1 + acetamide, CC(N)=O
Broken: C-N in C=Cc1cc2ccc(NC(C)=O)cc2o1 460, F-H in hydrogen fluoride, F 570
Formed: C-F in C=Cc1cc2ccc(F)cc2o1 528, N-H in acetamide, CC(N)=O 467
ΔH = 1030 - 995 = 35 kJ/mol